**Enthalpies of isomers, calculated (gas phase, 298.15 K)**

C8H11FO2 (±0.5 kcal/mol)

| isomer | relative enthalpy (kcal/mol) |
| --- | --- |
| O=C(/C=C(\O)C1CCC1)CF | 6.3 |
| C=CCCC(=O)C(=O)CCF | 7.9 |
| C=C(C)CC(=O)/C=C(\O)CF | 0.0 |
| O=C(CCF)C(=O)CC1CC1 | 14.3 |

C10H14O (±0.2 kcal/mol)

| isomer | relative enthalpy (kcal/mol) |
| --- | --- |
| C#CC/C=C\CO[C@@H](C)C=C | 1.8 |
| C#CC/C=C/CO[C@@H](C)C=C | 0.0 |